## Dissociation curves, computed (isolated molecules, molecules kept rigid in the shapes that they have in contact, zero with the same shapes far apart, ±0.4 kJ/mol)

### C=NCCl and Oc1ccccc1 (phenol), N···H

distance (Å),energy (kJ/mol)
1.50,-13.0
1.70,-33.3
1.90,-37.7
2.10,-35.5
2.30,-30.9
2.60,-23.6
2.90,-17.5
3.40,-10.7
3.90,-6.8
4.90,-3.2
5.90,-1.6
7.90,-0.6

### CC(=O)NCF and c1cc[nH]c1 (pyrrole), N···C

distance (Å),energy (kJ/mol)
2.88,-21.4
3.08,-34.8
3.28,-37.9
3.48,-36.1
3.68,-32.2
3.98,-25.8
4.28,-20.2
4.78,-13.3
5.28,-8.9
6.28,-4.3
7.28,-2.4
9.28,-0.9

### O[C@@H]1O[C@@H]1F and N#Cc1ccccc1 (benzonitrile), C···N

distance (Å),energy (kJ/mol)
2.81,-15.3
3.01,-23.4
3.21,-25.3
3.41,-24.3
3.61,-21.9
3.91,-17.8
4.21,-14.1
4.71,-9.5
5.21,-6.5
6.21,-3.3
7.21,-1.9
9.21,-0.8

### C[NH3+] (methylammonium) and c1ccc2ccccc2c1 (naphthalene), H···C

distance (Å),energy (kJ/mol)
1.87,-61.0
2.07,-84.5
2.27,-90.0
2.47,-86.5
2.67,-79.2
2.97,-66.4
3.27,-54.6
3.77,-39.6
4.27,-29.3
5.27,-17.0
6.27,-10.3
8.27,-4.7